## Enthalpies of homolysis, calculated (gas phase, 298.15 K, from a machine-learned potential, ±0.6 kcal/mol)

### NC(=O)c1cccc(C(=O)NCC(F)(F)F)c1

{"bond": "C-F", "radicals_formed": "NC(=O)c1cccc(C(=O)NC[C](F)F)c1 + fluorine atom, [F]", "enthalpy_of_homolysis_kcal_per_mol": 127.8}
{"bond": "C-H", "radicals_formed": "NC(=O)c1c[c]cc(C(=O)NCC(F)(F)F)c1 + hydrogen atom, [H]", "enthalpy_of_homolysis_kcal_per_mol": 113.2}
{"bond": "C-H", "radicals_formed": "NC(=O)c1[c]ccc(C(=O)NCC(F)(F)F)c1 + hydrogen atom, [H]", "enthalpy_of_homolysis_kcal_per_mol": 111.1}
{"bond": "C-H", "radicals_formed": "NC(=O)c1cc[c]c(C(=O)NCC(F)(F)F)c1 + hydrogen atom, [H]", "enthalpy_of_homolysis_kcal_per_mol": 111.1}
{"bond": "N-H", "radicals_formed": "[NH]C(=O)c1cccc(C(=O)NCC(F)(F)F)c1 + hydrogen atom, [H]", "enthalpy_of_homolysis_kcal_per_mol": 110.9}
{"bond": "C-H", "radicals_formed": "NC(=O)c1[c]c(C(=O)NCC(F)(F)F)ccc1 + hydrogen atom, [H]", "enthalpy_of_homolysis_kcal_per_mol": 110.5}
{"bond": "N-H", "radicals_formed": "NC(=O)c1cccc(C(=O)[N]CC(F)(F)F)c1 + hydrogen atom, [H]", "enthalpy_of_homolysis_kcal_per_mol": 107.5}
{"bond": "C-C", "radicals_formed": "NC(=O)c1c[c]ccc1 + O=[C]NCC(F)(F)F", "enthalpy_of_homolysis_kcal_per_mol": 102.8}
{"bond": "C-C", "radicals_formed": "N[C]=O + O=C(NCC(F)(F)F)c1c[c]ccc1", "enthalpy_of_homolysis_kcal_per_mol": 101.0}
{"bond": "C-N", "radicals_formed": "amino radical, [NH2] + O=[C]c1cccc(C(=O)NCC(F)(F)F)c1", "enthalpy_of_homolysis_kcal_per_mol": 98.9}
{"bond": "C-N", "radicals_formed": "NC(=O)c1cccc([C]=O)c1 + [NH]CC(F)(F)F", "enthalpy_of_homolysis_kcal_per_mol": 97.3}
{"bond": "C-N", "radicals_formed": "[NH]C(=O)c1cccc(C(N)=O)c1 + [CH2]C(F)(F)F", "enthalpy_of_homolysis_kcal_per_mol": 95.7}
{"bond": "C-H", "radicals_formed": "NC(=O)c1cccc(C(=O)N[CH]C(F)(F)F)c1 + hydrogen atom, [H]", "enthalpy_of_homolysis_kcal_per_mol": 94.5}
{"bond": "C-C", "radicals_formed": "[CH2]NC(=O)c1cccc(C(N)=O)c1 + F[C](F)F", "enthalpy_of_homolysis_kcal_per_mol": 92.0}

### PC=CCc1ccccc1

{"bond": "C-H", "radicals_formed": "PC=CCc1cc[c]cc1 + hydrogen atom, [H]", "enthalpy_of_homolysis_kcal_per_mol": 112.9}
{"bond": "C-H", "radicals_formed": "PC=CCc1[c]cccc1 + hydrogen atom, [H]", "enthalpy_of_homolysis_kcal_per_mol": 112.7}
{"bond": "C-H", "radicals_formed": "PC=CCc1c[c]ccc1 + hydrogen atom, [H]", "enthalpy_of_homolysis_kcal_per_mol": 112.6}
{"bond": "C-H", "radicals_formed": "PC=[C]Cc1ccccc1 + hydrogen atom, [H]", "enthalpy_of_homolysis_kcal_per_mol": 107.5}
{"bond": "C-H", "radicals_formed": "P[C]=CCc1ccccc1 + hydrogen atom, [H]", "enthalpy_of_homolysis_kcal_per_mol": 104.0}
{"bond": "C-C", "radicals_formed": "[CH]=CP + benzyl radical, [CH2]c1ccccc1", "enthalpy_of_homolysis_kcal_per_mol": 88.1}
{"bond": "C-C", "radicals_formed": "[CH2]C=CP + phenyl radical, [c]1ccccc1", "enthalpy_of_homolysis_kcal_per_mol": 87.7}
{"bond": "C-P", "radicals_formed": "[PH2] + [CH]=CCc1ccccc1", "enthalpy_of_homolysis_kcal_per_mol": 83.0}
{"bond": "C-H", "radicals_formed": "PC=C[CH]c1ccccc1 + hydrogen atom, [H]", "enthalpy_of_homolysis_kcal_per_mol": 81.4}
{"bond": "P-H", "radicals_formed": "[PH]C=CCc1ccccc1 + hydrogen atom, [H]", "enthalpy_of_homolysis_kcal_per_mol": 76.4}

### CN(C)N1CC(Cc2ccccc2)CC1=O

{"bond": "C-H", "radicals_formed": "CN(C)N1CC(Cc2cc[c]cc2)CC1=O + hydrogen atom, [H]", "enthalpy_of_homolysis_kcal_per_mol": 113.0}
{"bond": "C-H", "radicals_formed": "CN(C)N1CC(Cc2c[c]ccc2)CC1=O + hydrogen atom, [H]", "enthalpy_of_homolysis_kcal_per_mol": 112.7}
{"bond": "C-H", "radicals_formed": "CN(C)N1CC(Cc2[c]cccc2)CC1=O + hydrogen atom, [H]", "enthalpy_of_homolysis_kcal_per_mol": 112.0}
{"bond": "C-C", "radicals_formed": "[CH2]C1CC(=O)N(N(C)C)C1 + phenyl radical, [c]1ccccc1", "enthalpy_of_homolysis_kcal_per_mol": 103.6}
{"bond": "C-H", "radicals_formed": "CN(C)N1C[C](Cc2ccccc2)CC1=O + hydrogen atom, [H]", "enthalpy_of_homolysis_kcal_per_mol": 96.6}
{"bond": "C-H", "radicals_formed": "[CH2]N(C)N1CC(Cc2ccccc2)CC1=O + hydrogen atom, [H]", "enthalpy_of_homolysis_kcal_per_mol": 95.6}
{"bond": "C-H", "radicals_formed": "CN(C)N1CC(Cc2ccccc2)[CH]C1=O + hydrogen atom, [H]", "enthalpy_of_homolysis_kcal_per_mol": 94.6}
{"bond": "C-H", "radicals_formed": "CN(C)N1[CH]C(Cc2ccccc2)CC1=O + hydrogen atom, [H]", "enthalpy_of_homolysis_kcal_per_mol": 93.1}
{"bond": "C-H", "radicals_formed": "CN(C)N1CC([CH]c2ccccc2)CC1=O + hydrogen atom, [H]", "enthalpy_of_homolysis_kcal_per_mol": 88.8}
{"bond": "C-C", "radicals_formed": "CN(C)N1C[CH]CC1=O + benzyl radical, [CH2]c1ccccc1", "enthalpy_of_homolysis_kcal_per_mol": 76.3}
{"bond": "N-N", "radicals_formed": "C[N]C + O=C1CC(Cc2ccccc2)C[N]1", "enthalpy_of_homolysis_kcal_per_mol": 69.9}
{"bond": "C-N", "radicals_formed": "methyl radical, [CH3] + C[N]N1CC(Cc2ccccc2)CC1=O", "enthalpy_of_homolysis_kcal_per_mol": 67.2}

### O=[N+]([O-])c1ccccc1C(F)(F)F

{"bond": "C-F", "radicals_formed": "O=[N+]([O-])c1ccccc1[C](F)F + fluorine atom, [F]", "enthalpy_of_homolysis_kcal_per_mol": 118.1}
{"bond": "C-H", "radicals_formed": "O=[N+]([O-])c1[c]cccc1C(F)(F)F + hydrogen atom, [H]", "enthalpy_of_homolysis_kcal_per_mol": 115.9}
{"bond": "C-H", "radicals_formed": "O=[N+]([O-])c1ccc[c]c1C(F)(F)F + hydrogen atom, [H]", "enthalpy_of_homolysis_kcal_per_mol": 114.5}
{"bond": "C-H", "radicals_formed": "O=[N+]([O-])c1cc[c]cc1C(F)(F)F + hydrogen atom, [H]", "enthalpy_of_homolysis_kcal_per_mol": 114.0}
{"bond": "C-H", "radicals_formed": "O=[N+]([O-])c1c[c]ccc1C(F)(F)F + hydrogen atom, [H]", "enthalpy_of_homolysis_kcal_per_mol": 113.9}
{"bond": "C-C", "radicals_formed": "O=[N+]([O-])c1[c]cccc1 + F[C](F)F", "enthalpy_of_homolysis_kcal_per_mol": 104.7}
{"bond": "C-N", "radicals_formed": "O=[N+][O-] + FC(F)(F)c1[c]cccc1", "enthalpy_of_homolysis_kcal_per_mol": 66.3}